**Calculated bonds broken and formed (isolated molecules, 298.15 K, bond dissociation enthalpies in kcal/mol, from a machine-learned potential, ±0.4 kcal/mol)**

CC(N)CCCl + S (hydrogen sulfide) → NS + CCCCCl: ΔH 11.9 kcal/mol
  broken: N-C in CC(N)CCCl 86.7, S-H in S (hydrogen sulfide) 90.9
  formed: N-S in NS 66.6, C-H in CCCCCl 99.1